Conformers (calculated, gas phase, atoms numbered as in the SMILES, hydrogens last, machine-learned potential, ±0.1 kcal/mol)

CC#C/C=C/c1cccc(C2CC2)c1

conformer: shape | ΔE (kcal/mol)
1: C4-C5-C6-C7 2°; C9-C10-C11-C12 34° | 0.00
2: C4-C5-C6-C7 177°; C9-C10-C11-C12 -146° | 0.00
3: C4-C5-C6-C7 -178°; C9-C10-C11-C12 -61° | 0.89
4: C4-C5-C6-C7 -8°; C9-C10-C11-C12 -53° | 0.95

CC#C/C=C\c1cccc(C2CC2)c1

1: C4-C5-C6-C7 -175°; C9-C10-C11-C12 145° | 0.00
2: C4-C5-C6-C7 179°; C9-C10-C11-C12 -36° | 0.84
3: C4-C5-C6-C7 2°; C9-C10-C11-C12 35° | 0.97
4: C4-C5-C6-C7 170°; C9-C10-C11-C12 -146° | 1.33
5: C4-C5-C6-C7 -8°; C9-C10-C11-C12 118° | 1.93